Geometry (computed, gas phase, Å, at the energy minimum):

28
C9H14BrNO3
H -1.322 -3.705 2.681
Br 3.382 -0.812 -0.254
O 0.105 2.571 -1.735
C -1.796 0.575 1.428
C 1.389 2.239 -2.080
C 0.467 0.458 -1.079
O -2.265 -0.576 2.093
H -2.932 -3.122 2.237
C -1.992 -2.847 2.711
H -2.227 1.441 1.926
N 3.970 1.115 -2.338
C -1.369 -1.672 2.001
H -0.413 -1.398 2.459
C -2.236 0.560 -0.029
H 4.824 0.621 -2.548
C 1.661 0.968 -1.699
C -0.420 1.484 -1.138
H -1.960 -0.376 -0.517
H 2.824 -0.562 -2.653
H 1.948 2.988 -2.607
C 2.933 0.252 -1.945
H 0.337 -0.506 -0.624
H -2.191 -2.595 3.751
H -1.172 -1.921 0.951
H 4.152 1.827 -1.645
H -0.706 0.651 1.492
H -3.313 0.681 -0.096
O -1.679 1.664 -0.743
SMILES: CCOCCOc1cc([C@@H](N)Br)co1